Bond dissociation enthalpies (computed, gas phase, 298.15 K, machine-learned potential, ±0.02 eV)

N#CN(C(=O)O)C1CO1:

bond: radicals formed | bond dissociation enthalpy (eV)
O-H: N#CN(C([O])=O)C1CO1 + [H] | 4.882
C-N: [C]#N + O=C(O)[N]C1CO1 | 4.844
C-O: N#CN([C]=O)C1CO1 + [OH] | 4.811
C-H: N#CN([C]1CO1)C(=O)O + [H] | 4.608
C-H: N#CN(C(=O)O)C1[CH]O1 + [H] | 4.512
C-N: N#C[N]C(=O)O + [CH]1CO1 | 4.041
C-N: N#C[N]C1CO1 + O=[C]O | 3.631

CC(=S)OCCc1ccccc1:

C-H: CC(=S)OCCc1cc[c]cc1 + [H] | 4.896
C-H: CC(=S)OCCc1[c]cccc1 + [H] | 4.889
C-H: CC(=S)OCCc1c[c]ccc1 + [H] | 4.885
C-C: [CH2]COC(C)=S + [c]1ccccc1 | 4.494
C-H: CC(=S)O[CH]Cc1ccccc1 + [H] | 4.260
C-O: C[C]=S + [O]CCc1ccccc1 | 4.144
C-H: [CH2]C(=S)OCCc1ccccc1 + [H] | 3.976
C-C: [CH3] + S=[C]OCCc1ccccc1 | 3.902
C-H: CC(=S)OC[CH]c1ccccc1 + [H] | 3.889
C-C: [CH2]OC(C)=S + [CH2]c1ccccc1 | 3.374
C-O: CC([O])=S + [CH2]Cc1ccccc1 | 2.837